Deprotonation enthalpies of COc1cc(CO)on1 (computed, gas phase, 298.15 K, ±0.5 kcal/mol):

ion formed: atom, deprotonation enthalpy (kcal/mol)
COc1cc(C[O-])on1: O, 362.2